# Electron affinities of radicals (calculated, gas phase, 298.15 K, machine-learned potential, ±2 kJ/mol)

radical	anion	electron affinity (kJ/mol)
[C]#CCC1C=CCCC1S(C)=O	[C-]#CCC1C=CCCC1S(C)=O	324.1
C#CCC1C=CCC[C]1S(C)=O	C#CCC1C=CCC[C-]1S(C)=O	153.1
C#CCC1C=CCCC1S([CH2])=O	C#CCC1C=CCCC1S([CH2-])=O	186.8
[C]#CCC1C=CCCC1c1ccc(N)cc1	[C-]#CCC1C=CCCC1c1ccc(N)cc1	291.3
C#CCC1C=CCCC1c1ccc([NH])cc1	C#CCC1C=CCCC1c1ccc([NH-])cc1	166.6
[C]#CCC1CCC=CC1C(=O)O	[C-]#CCC1CCC=CC1C(=O)O	353.1
C#CCC1CCC=C[C]1C(=O)O	C#CCC1CCC=C[C-]1C(=O)O	176.4
C#CCC1CCC=CC1C([O])=O	C#CCC1CCC=CC1C(=O)[O-]	355.7
[C]#CCC1CCC=CC1C1CC1	[C-]#CCC1CCC=CC1C1CC1	293.9
[C]#CCC1CCC=CC1N	[C-]#CCC1CCC=CC1N	295.1
C#CCC1CCC=CC1[NH]	C#CCC1CCC=CC1[NH-]	116.7